Computed geometry of FC(F)C1=CCC[C@@H]1Cl, C6H7ClF2 (gas phase, Å, at the energy minimum):

Rotational constants (GHz): 1.863, 1.053, 0.814

16
FC(F)C1=CCC[C@@H]1Cl
F -1.9383 -1.4624 -1.7908
H 1.8637 -0.3361 -0.7038
Cl 1.1582 1.8301 -1.2276
C 1.0858 0.4825 1.1908
H -0.5544 0.1083 2.6007
C -0.6970 -0.9216 -1.8522
H -0.6776 -0.2027 -2.6710
C -1.1007 -0.1570 0.5185
H 1.5450 -0.3994 1.6386
H -0.7383 1.5951 1.6853
C 1.0437 0.2621 -0.3211
F 0.1683 -1.9271 -2.1732
C -0.3137 -0.3297 -0.5442
H -2.1369 -0.4571 0.5625
C -0.3855 0.5630 1.6259
H 1.6777 1.3520 1.4615